**Bonds broken and formed (calculated, isolated molecules, 298.15 K, bond dissociation enthalpies in kJ/mol, from a machine-learned potential, ±2 kJ/mol)**

CSCC=CCC(F)(F)F + hydrogen peroxide, OO → CSCC=CO + OCC(F)(F)F: ΔH -215.3 kJ/mol
  broken: C-C in CSCC=CCC(F)(F)F 437.9, O-O in hydrogen peroxide, OO 209.5
  formed: C-O in CSCC=CO 464.8, C-O in OCC(F)(F)F 397.9

CSCC=CCC1CC1 + hydrogen, [H][H] → methanethiol, CS + CC=CCC1CC1: ΔH -40.0 kJ/mol
  broken: S-C in CSCC=CCC1CC1 249.6, H-H in hydrogen, [H][H] 435.4
  formed: S-H in methanethiol, CS 360.3, C-H in CC=CCC1CC1 364.7

CSCC=CCC=O + hydrogen peroxide, OO → water, O + CSCC=CC(O)C=O: ΔH -269.3 kJ/mol
  broken: H-C in CSCC=CCC=O 341.1, O-O in hydrogen peroxide, OO 209.5
  formed: H-O in water, O 496.4, C-O in CSCC=CC(O)C=O 323.5

CSCC=CCCl + hydrogen chloride, Cl → dichloromethane, ClCCl + C=CCSC: ΔH 54.0 kJ/mol
  broken: C-C in CSCC=CCCl 418.7, Cl-H in hydrogen chloride, Cl 431.1
  formed: C-Cl in dichloromethane, ClCCl 329.8, C-H in C=CCSC 466.0